## Torsional energies of Clc1ccc(-c2cc[nH]n2)cc1 (computed, isolated molecules, the rest relaxed at each angle, atoms numbered as in the SMILES, hydrogens last, machine-learned potential, ±0.1 kcal/mol)

| C4-C5-C6-C7 angle (degrees) | relative energy (kcal/mol) |
| --- | --- |
| -150 | 0.3 |
| -120 | 2.2 |
| -90 | 3.8 |
| -60 | 2.2 |
| -30 | 0.3 |
| 0 | 0.0 |
| 30 | 0.3 |
| 60 | 2.2 |
| 90 | 3.8 |
| 120 | 2.2 |
| 150 | 0.3 |
| 180 | 0.0 |